## Geometry and vibrations (calculated, gas phase, Å, at the energy minimum)

### C=C[C@H](O/C=C/C1CCC1)[N+](=O)[O-], C9H13NO3

Harmonic vibrations (cm^-1): 39, 48, 58, 73, 77, 116, 147, 214, 236, 252, 295, 327, 405, 429, 444, 492, 577, 619, 685, 722, 785, 797, 823, 834, 896, 915, 938, 950, 962, 967, 969, 997, 1010, 1041, 1064, 1121, 1188, 1203, 1203, 1211, 1249, 1255, 1257, 1273, 1283, 1304, 1308, 1321, 1353, 1358, 1389, 1405, 1471, 1482, 1492, 1517, 1630, 1699, 1706, 3052, 3056, 3062, 3070, 3101, 3117, 3121, 3136, 3156, 3161, 3194, 3218, 3252
Zero-point energy: 5.801 eV
Entropy at 298.15 K (vibrations below 60 cm^-1 counted as 60): 486.1 J/(mol K)
Rotational constants (GHz): 1.613, 0.376, 0.355

26
C=C[C@H](O/C=C/C1CCC1)[N+](=O)[O-] C9H13NO3
O 1.573 -1.744 -2.035
H -0.170 1.752 -1.651
H -2.736 -3.263 -1.432
H 1.418 1.991 3.955
H 0.520 2.656 0.430
H 2.066 0.548 2.012
H -2.771 -3.760 -3.212
H -0.496 0.932 2.739
H 2.757 2.032 1.327
C -0.740 -1.454 -1.631
C -1.359 -2.293 -2.694
C 1.866 1.592 1.768
N 0.646 -2.054 -1.315
C -0.199 0.780 -1.181
H 0.112 -0.396 0.548
H -0.949 -2.166 -3.686
C 0.122 0.591 0.099
H -1.008 2.596 2.392
H -1.268 -1.514 -0.681
C 1.182 2.318 2.946
H 1.324 3.396 2.878
O 0.686 -2.834 -0.377
C -2.341 -3.150 -2.432
O -0.594 -0.167 -2.095
C 0.536 1.713 0.981
C -0.176 1.897 2.346

### N#C/C=N\C(=O)CC1CC1, C7H8N2O

Harmonic vibrations (cm^-1): 23, 54, 81, 109, 143, 215, 273, 333, 361, 415, 462, 569, 698, 722, 772, 794, 830, 847, 910, 932, 960, 977, 1022, 1057, 1086, 1113, 1145, 1202, 1217, 1236, 1273, 1313, 1400, 1421, 1465, 1476, 1519, 1678, 1783, 2272, 3050, 3116, 3146, 3151, 3165, 3170, 3234, 3246
Zero-point energy: 3.809 eV
Entropy at 298.15 K (vibrations below 60 cm^-1 counted as 60): 416.8 J/(mol K)
Rotational constants (GHz): 1.838, 1.116, 0.874

18
N#C/C=N\C(=O)CC1CC1 C7H8N2O
C -1.616 1.990 0.164
C -1.471 -0.090 -0.882
C -1.667 1.403 1.488
C -0.137 -0.682 -1.255
H 2.054 -2.090 -0.376
H -1.680 3.071 0.124
H 1.254 0.882 -0.574
H 1.420 0.053 1.777
C 1.105 -0.644 1.017
C 2.107 -1.072 -0.019
C 0.985 -0.150 -0.398
N -1.683 0.972 2.562
H 3.102 -0.660 0.037
O -2.470 -0.719 -0.647
H 0.048 -0.461 -2.309
H -0.232 -1.761 -1.143
N -1.497 1.332 -0.914
H 0.379 -1.374 1.348

### C=Cc1c(O)cc(C(=O)OC)c(C(=O)[C@H]2C[C@H]2CO)c1/C=N/O, C16H17NO6

Harmonic vibrations (cm^-1): 33, 46, 59, 67, 77, 99, 106, 124, 132, 142, 157, 168, 173, 202, 211, 219, 236, 249, 256, 272, 288, 290, 317, 331, 355, 386, 391, 407, 450, 484, 494, 497, 530, 557, 600, 616, 628, 689, 706, 713, 733, 756, 779, 795, 801, 828, 843, 860, 909, 917, 936, 949, 956, 964, 994, 1020, 1033, 1038, 1051, 1058, 1072, 1082, 1116, 1132, 1134, 1169, 1186, 1194, 1218, 1228, 1238, 1260, 1276, 1300, 1306, 1322, 1341, 1375, 1381, 1422, 1432, 1440, 1444, 1474, 1478, 1493, 1496, 1500, 1502, 1508, 1527, 1614, 1639, 1673, 1692, 1732, 1782, 3066, 3071, 3122, 3133, 3143, 3148, 3150, 3155, 3160, 3183, 3183, 3222, 3241, 3246, 3600, 3765, 3768
Zero-point energy: 8.525 eV
Entropy at 298.15 K (vibrations below 60 cm^-1 counted as 60): 648.6 J/(mol K)
Rotational constants (GHz): 0.307, 0.238, 0.146

40
C=Cc1c(O)cc(C(=O)OC)c(C(=O)[C@H]2C[C@H]2CO)c1/C=N/O C16H17NO6
C 0.024 -1.632 0.706
H 0.224 4.093 -0.490
C 0.193 -0.316 0.261
H 4.256 -2.343 0.922
C -1.348 -2.210 0.796
H -1.168 3.144 0.756
C -1.030 0.553 0.067
O 1.071 3.648 -0.668
C 1.118 -2.443 0.968
H -0.602 0.736 -2.053
H 2.576 1.787 -1.016
C 2.405 -1.966 0.755
H -3.240 2.596 0.222
O -1.722 0.829 1.028
H -2.980 -4.255 0.929
H -3.490 -2.996 2.066
C -1.353 0.979 -1.316
H -2.979 0.515 -2.759
C -2.634 3.150 -0.491
H -3.488 0.582 -1.001
H 0.982 -3.453 1.323
C 4.943 -0.740 -0.589
O -1.443 -3.134 1.759
H 5.926 -0.301 -0.672
C 1.718 1.540 -0.396
O -2.256 -1.911 0.061
H -1.844 2.742 -2.495
N 0.841 2.417 -0.096
C -2.159 2.236 -1.592
C 1.494 0.165 0.067
C -2.793 0.896 -1.767
C 3.978 -0.133 0.112
C 2.611 -0.662 0.290
H 4.762 -1.666 -1.120
H -3.247 3.936 -0.930
H 4.197 0.815 0.590
O 3.424 -2.814 1.041
O -1.577 3.816 0.198
C -2.733 -3.748 1.858
H -2.656 -4.455 2.675

### COC(CCN)(OC)C(C)C, C8H19NO2

Harmonic vibrations (cm^-1): 69, 93, 140, 143, 155, 185, 190, 201, 212, 232, 242, 284, 293, 310, 333, 355, 384, 441, 472, 500, 574, 600, 706, 843, 872, 895, 910, 938, 958, 982, 1013, 1050, 1082, 1106, 1120, 1162, 1164, 1184, 1188, 1192, 1213, 1222, 1228, 1281, 1282, 1358, 1377, 1391, 1400, 1404, 1410, 1424, 1467, 1476, 1478, 1496, 1497, 1502, 1506, 1509, 1512, 1519, 1523, 1532, 1661, 3020, 3029, 3039, 3040, 3045, 3048, 3054, 3087, 3089, 3100, 3105, 3110, 3114, 3126, 3136, 3139, 3141, 3505, 3593
Zero-point energy: 7.437 eV
Entropy at 298.15 K (vibrations below 60 cm^-1 counted as 60): 472.3 J/(mol K)
Rotational constants (GHz): 1.156, 0.929, 0.826

30
COC(CCN)(OC)C(C)C C8H19NO2
H 1.942 -0.075 2.979
C -2.384 -0.108 0.570
C 0.366 -1.799 1.527
H -0.836 3.462 -0.295
H 0.189 2.556 -1.421
H -1.505 2.074 -1.180
H -0.588 -2.208 1.201
H 1.141 -2.203 0.873
H 1.273 0.008 -3.062
H -0.374 0.080 2.234
H 1.574 -0.825 -0.681
H 1.740 1.351 1.955
H -0.318 0.568 -2.604
O -0.238 1.681 0.420
H 0.570 -2.163 2.534
C 0.451 -0.164 -2.365
H 1.674 0.900 -0.925
C -0.055 0.303 0.161
H -2.481 0.924 0.904
C 1.726 0.264 1.965
C -0.617 2.473 -0.688
H 0.623 -2.189 -2.528
C 0.984 0.054 -0.944
H -2.315 -0.760 1.443
O -1.271 -0.268 -0.294
N -0.096 -1.486 -2.644
H 2.528 -0.100 1.321
H -0.816 -1.687 -1.964
C 0.371 -0.276 1.519
H -3.259 -0.388 -0.010